## Conformers (calculated, isolated molecules, atoms numbered as in the SMILES, hydrogens last, ±0.1 kcal/mol)

### C=C[C@@H](Br)S/C=C\Oc1ccccc1

conformer  shape                                                                                        energy above the lowest (kcal/mol)
1          C1-C2-C3-Br4 118°; C2-C3-S5-C6 -175°; C3-S5-C6-C7 -36°; C6-C7-O8-C9 153°; C7-O8-C9-C10 152°  0.00
2          C1-C2-C3-Br4 -7°; C2-C3-S5-C6 -60°; C3-S5-C6-C7 -166°; C6-C7-O8-C9 151°; C7-O8-C9-C10 -30°   0.80
3          C1-C2-C3-Br4 115°; C2-C3-S5-C6 174°; C3-S5-C6-C7 150°; C6-C7-O8-C9 -145°; C7-O8-C9-C10 32°   0.88
4          C1-C2-C3-Br4 112°; C2-C3-S5-C6 -60°; C3-S5-C6-C7 133°; C6-C7-O8-C9 165°; C7-O8-C9-C10 148°   1.22
5          C1-C2-C3-Br4 -10°; C2-C3-S5-C6 -59°; C3-S5-C6-C7 -117°; C6-C7-O8-C9 146°; C7-O8-C9-C10 -32°  1.28

### CN(c1cn[nH]n1)[C@@H]1CCN[C@@]1(Nc1cncnn1)C(=O)O

conformer  shape                                                                                                                                   energy above the lowest (kcal/mol)
1          C1-N2-C3-C4 176°; C1-N2-C8-C9 -99°; N11-C12-N13-C14 39°; C12-N13-C14-C15 -155°; N11-C12-C20-O21 111°; hydrogen bond O22-H···N19 1.75 Å  0.00
2          C1-N2-C3-C4 -175°; C1-N2-C8-C9 43°; N11-C12-N13-C14 43°; C12-N13-C14-C15 -158°; N11-C12-C20-O21 113°; hydrogen bond O22-H···N19 1.75 Å  0.18
3          C1-N2-C3-C4 -27°; C1-N2-C8-C9 51°; N11-C12-N13-C14 70°; C12-N13-C14-C15 170°; N11-C12-C20-O21 25°; hydrogen bond N13-H···N7 2.18 Å      1.64
4          C1-N2-C3-C4 8°; C1-N2-C8-C9 37°; N11-C12-N13-C14 50°; C12-N13-C14-C15 -162°; N11-C12-C20-O21 26°                                        2.09

### CN(c1cn[nH]n1)[C@@H]1CCN[C@]1(Nc1cncnn1)C(=O)O

conformer  shape                                                                                                                                                                                                      energy above the lowest (kcal/mol)
1          C1-N2-C3-C4 -21°; C1-N2-C8-C9 50°; N11-C12-N13-C14 -71°; C12-N13-C14-C15 -158°; N11-C12-C20-O21 164°; hydrogen bond N11-H···N19 2.29 Å; hydrogen bond N13-H···N7 2.12 Å; hydrogen bond O22-H···N11 1.89 Å  0.00
2          C1-N2-C3-C4 2°; C1-N2-C8-C9 14°; N11-C12-N13-C14 -67°; C12-N13-C14-C15 -160°; N11-C12-C20-O21 142°; hydrogen bond N11-H···N19 2.24 Å; hydrogen bond N13-H···N7 2.16 Å                                      4.98
3          C1-N2-C3-C4 21°; C1-N2-C8-C9 45°; N11-C12-N13-C14 161°; C12-N13-C14-C15 -157°; N11-C12-C20-O21 -7°; hydrogen bond O22-H···N19 1.72 Å                                                                       5.11
4          C1-N2-C3-C4 -4°; C1-N2-C8-C9 35°; N11-C12-N13-C14 71°; C12-N13-C14-C15 158°; N11-C12-C20-O21 139°; hydrogen bond N13-H···O21 2.09 Å                                                                        6.27
5          C1-N2-C3-C4 -6°; C1-N2-C8-C9 49°; N11-C12-N13-C14 -68°; C12-N13-C14-C15 -168°; N11-C12-C20-O21 -22°; hydrogen bond N11-H···N19 2.30 Å                                                                      6.91

### Cc1c(Cl)nnn1CCO

conformer  shape                                                                                   energy above the lowest (kcal/mol)
1          N6-N7-C8-C9 19°; N7-C8-C9-O10 -70°; C8-C9-O10-H18 67°; hydrogen bond O10-H···N6 2.12 Å  0.00
2          N6-N7-C8-C9 77°; N7-C8-C9-O10 60°; C8-C9-O10-H18 -85°                                   0.85
3          N6-N7-C8-C9 82°; N7-C8-C9-O10 67°; C8-C9-O10-H18 -165°                                  0.85
4          N6-N7-C8-C9 86°; N7-C8-C9-O10 177°; C8-C9-O10-H18 171°                                  2.58

### CC(=O)C/C=C(\CN)C1CC1

conformer  shape                                                                                                                        energy above the lowest (kcal/mol)
1          C1-C2-C4-C5 160°; C2-C4-C5-C6 74°; C5-C6-C7-N8 -111°; C6-C7-N8-H20 -174°; C5-C6-C9-C10 -94°; hydrogen bond N8-H···O3 2.30 Å  0.00
2          C1-C2-C4-C5 82°; C2-C4-C5-C6 96°; C5-C6-C7-N8 -87°; C6-C7-N8-H20 71°; C5-C6-C9-C10 102°; hydrogen bond N8-H···O3 2.24 Å      0.32
3          C1-C2-C4-C5 -87°; C2-C4-C5-C6 -93°; C5-C6-C7-N8 92°; C6-C7-N8-H20 55°; C5-C6-C9-C10 97°; hydrogen bond N8-H···O3 2.29 Å      0.42
4          C1-C2-C4-C5 -81°; C2-C4-C5-C6 108°; C5-C6-C7-N8 110°; C6-C7-N8-H20 57°; C5-C6-C9-C10 -16°                                    1.11
5          C1-C2-C4-C5 -80°; C2-C4-C5-C6 114°; C5-C6-C7-N8 -112°; C6-C7-N8-H20 -56°; C5-C6-C9-C10 91°                                   1.26

### O=C(O)C/C=N/COc1ccccc1

conformer  shape                                                                                                                  energy above the lowest (kcal/mol)
1          O1-C2-O3-H15 -179°; O1-C2-C4-C5 178°; C2-C4-C5-N6 0°; C5-N6-C7-O8 3°; N6-C7-O8-C9 83°; hydrogen bond O3-H···N6 1.74 Å  0.00
2          O1-C2-O3-H15 -1°; O1-C2-C4-C5 -9°; C2-C4-C5-N6 114°; C5-N6-C7-O8 -2°; N6-C7-O8-C9 86°                                  0.62
3          O1-C2-O3-H15 0°; O1-C2-C4-C5 -1°; C2-C4-C5-N6 -129°; C5-N6-C7-O8 5°; N6-C7-O8-C9 80°                                   0.76